Bond dissociation enthalpy by substituent, calculated (gas phase, 298.15 K, machine-learned potential, ±2 kJ/mol)

substituent	molecule	product	bond dissociation enthalpy (kJ/mol)
hydroxymethyl	CC(=O)Nc1ccc(CO)o1	CC(=O)Nc1c[c]c(CO)o1 + [H]	500.5
methyl	CC(=O)Nc1ccc(C)o1	CC(=O)Nc1c[c]c(C)o1 + [H]	500.6
dimethylamino	CC(=O)Nc1ccc(N(C)C)o1	CC(=O)Nc1c[c]c(N(C)C)o1 + [H]	503.5
carbamoyl	CC(=O)Nc1ccc(C(N)=O)o1	CC(=O)Nc1c[c]c(C(N)=O)o1 + [H]	505.0
acetoxy	CC(=O)Nc1ccc(OC(C)=O)o1	CC(=O)Nc1c[c]c(OC(C)=O)o1 + [H]	507.4

substituent	molecule	product	bond dissociation enthalpy (kJ/mol)
phenyl	CCCC(C)Cc1ccccc1	CCCC(C)[CH]c1ccccc1 + [H]	369.2
methylthio	CCCC(C)CSC	CCCC(C)[CH]SC + [H]	390.6
acetamido	CCCC(C)CNC(C)=O	CCCC(C)[CH]NC(C)=O + [H]	396.1
isopropyl	CCCC(C)CC(C)C	CCCC(C)[CH]C(C)C + [H]	413.0
hydroxymethyl	CCCC(C)CCO	CCCC(C)[CH]CO + [H]	415.4